# Reaction energies, computed (isolated molecules, 298.15 K, from a machine-learned potential, ±3 kJ/mol)

| reaction | ΔH (kJ/mol) |
| --- | --- |
| CCC(C)OP(=O)(O)O + methane (C) → propane (CCC) + CCOP(=O)(O)O | 30.7 |
| CCC(C)OP(=O)(O)O + water (O) → CCC(C)O + phosphoric acid (O=P(O)(O)O) | 18.0 |
| CCC(C)OS(=O)(=O)O + methane (C) → ethane (CC) + CCCOS(=O)(=O)O | 29.4 |
| CCC(C)OS(=O)(=O)O + water (O) → CCC(C)O + O=S(=O)(O)O | 27.1 |
| CCC(C)P(C)(C)=O + chlorine (ClCl) → CCC(C)(Cl)P(C)(C)=O + hydrogen chloride (Cl) | -134.1 |
| CCC(C)P(C)(C)=O + methane (C) → propane (CCC) + CCP(C)(C)=O | 10.1 |
| CCCC(C)C(=O)OO + chlorine (ClCl) → CCC(Cl)C(C)C(=O)OO + hydrogen chloride (Cl) | -123.7 |
| CCCC(C)C(=O)OO + methane (C) → ethane (CC) + CCCCC(=O)OO | 17.6 |
| CCCC(C)N[N+](=O)[O-] + chlorine (ClCl) → CC(CCCCl)N[N+](=O)[O-] + hydrogen chloride (Cl) | -120.1 |
| CCCC(C)N[N+](=O)[O-] + methane (C) → butane (CCCC) + CCN[N+](=O)[O-] | 22.7 |
| CCCC(C)O[N+](=O)[O-] + water (O) → CCCC(C)O + nitric acid (O[N+](=O)[O-]) | 27.0 |
| CCCC(C)O[N+](=O)[O-] + chlorine (ClCl) → CC(Cl)CC(C)O[N+](=O)[O-] + hydrogen chloride (Cl) | -133.2 |
| CCCCC(C)Br + hydrogen chloride (Cl) → CCCCC(C)Cl + hydrogen bromide (Br) | 7.7 |
| CCCCC(C)Br + chlorine (ClCl) → CC(Cl)CCC(C)Br + hydrogen chloride (Cl) | -137.3 |
| CCCCC(C)C(=O)O + chlorine (ClCl) → CCCC(Cl)C(C)C(=O)O + hydrogen chloride (Cl) | -127.6 |
| CCCCC(C)C(=O)O + methylamine (CN) → CCCCC(C)C(=O)NC + water (O) | -25.7 |
| CCCCC(C)C(C)C + methane (C) → propane (CCC) + CCCCC(C)C | 10.3 |
| CCCCC(C)C(C)C + chlorine (ClCl) → CCCCC(C)C(C)CCl + hydrogen chloride (Cl) | -120.9 |
| CCCCC(C)CC + chlorine (ClCl) → CCCCC(C)CCCl + hydrogen chloride (Cl) | -121.0 |
| CCCCC(C)CC + chlorine (ClCl) → CCC(C)CC(Cl)CC + hydrogen chloride (Cl) | -136.7 |
| CCCCC(C)Cl + methane (C) → ethane (CC) + CCCCCCl | 25.0 |
| CCCCC(C)Cl → CC=CCCC + hydrogen chloride (Cl) | 66.0 |
| CCCCC(C)F + methane (C) → pentane (CCCCC) + CCF | 30.7 |
| CCCCC(C)F + chlorine (ClCl) → CC(F)CCCCCl + hydrogen chloride (Cl) | -120.1 |